Calculated effects of one substituent (isolated molecules, 298.15 K, from a machine-learned potential, ±0.5 kcal/mol):

Bond dissociation enthalpy:

substituent,molecule,product,bond dissociation enthalpy (kcal/mol)
mercapto,SC1CN(S)CCO1,S[C]1CN(S)CCO1 + [H],91.4
chloro,SC1CN(Cl)CCO1,S[C]1CN(Cl)CCO1 + [H],93.0
acetamido,CC(=O)NN1CCOC(S)C1,CC(=O)NN1CCO[C](S)C1 + [H],93.3
methoxy,CON1CCOC(S)C1,CON1CCO[C](S)C1 + [H],93.5
acetoxy,CC(=O)ON1CCOC(S)C1,CC(=O)ON1CCO[C](S)C1 + [H],93.7
cyclopropyl,SC1CN(C2CC2)CCO1,S[C]1CN(C2CC2)CCO1 + [H],93.7
bromo,SC1CN(Br)CCO1,S[C]1CN(Br)CCO1 + [H],93.7
tert-butyl,CC(C)(C)N1CCOC(S)C1,CC(C)(C)N1CCO[C](S)C1 + [H],93.8
amino,NN1CCOC(S)C1,NN1CCO[C](S)C1 + [H],93.9
ethynyl,C#CN1CCOC(S)C1,C#CN1CCO[C](S)C1 + [H],93.9
fluoro,FN1CCOC(S)C1,FN1CCO[C](S)C1 + [H],94.0
nitro,O=[N+]([O-])N1CCOC(S)C1,O=[N+]([O-])N1CCO[C](S)C1 + [H],94.0
carboxy,O=C(O)N1CCOC(S)C1,O=C(O)N1CCO[C](S)C1 + [H],94.1
H,SC1CNCCO1,S[C]1CNCCO1 + [H],94.1
carbamoyl,NC(=O)N1CCOC(S)C1,NC(=O)N1CCO[C](S)C1 + [H],94.1
formyl,O=CN1CCOC(S)C1,O=CN1CCO[C](S)C1 + [H],94.1
methoxycarbonyl,COC(=O)N1CCOC(S)C1,COC(=O)N1CCO[C](S)C1 + [H],94.2
acetyl,CC(=O)N1CCOC(S)C1,CC(=O)N1CCO[C](S)C1 + [H],94.3
hydroxymethyl,OCN1CCOC(S)C1,OCN1CCO[C](S)C1 + [H],94.4
cyano,N#CN1CCOC(S)C1,N#CN1CCO[C](S)C1 + [H],94.4
vinyl,C=CN1CCOC(S)C1,C=CN1CCO[C](S)C1 + [H],94.5
ethyl,CCN1CCOC(S)C1,CCN1CCO[C](S)C1 + [H],94.6
hydroxy,ON1CCOC(S)C1,ON1CCO[C](S)C1 + [H],94.6
methyl,CN1CCOC(S)C1,CN1CCO[C](S)C1 + [H],94.6
benzyl,SC1CN(Cc2ccccc2)CCO1,S[C]1CN(Cc2ccccc2)CCO1 + [H],94.6
trifluoromethyl,FC(F)(F)N1CCOC(S)C1,FC(F)(F)N1CCO[C](S)C1 + [H],94.7
isopropyl,CC(C)N1CCOC(S)C1,CC(C)N1CCO[C](S)C1 + [H],94.8
dimethylamino,CN(C)N1CCOC(S)C1,CN(C)N1CCO[C](S)C1 + [H],94.9
phenyl,SC1CN(c2ccccc2)CCO1,S[C]1CN(c2ccccc2)CCO1 + [H],95.1
methylthio,CSN1CCOC(S)C1,CSN1CCO[C](S)C1 + [H],95.1
aminomethyl,NCN1CCOC(S)C1,NCN1CCO[C](S)C1 + [H],95.1
methylsulfonyl,CS(=O)(=O)N1CCOC(S)C1,CS(=O)(=O)N1CCO[C](S)C1 + [H],95.5

Deprotonation enthalpy:

substituent,molecule,product,deprotonation enthalpy (kcal/mol)
phenoxy,C=CC(O)CC(=O)COc1ccccc1,C=CC([O-])CC(=O)COc1ccccc1,353.2
bromo,C=CC(O)CC(=O)CBr,C=CC([O-])CC(=O)CBr,355.0
fluoro,C=CC(O)CC(=O)CF,C=CC([O-])CC(=O)CF,357.2
benzyl,C=CC(O)CC(=O)CCc1ccccc1,C=CC([O-])CC(=O)CCc1ccccc1,358.8
2-hydroxyethyl,C=CC(O)CC(=O)CCCO,C=CC([O-])CC(=O)CCCO,359.4
trimethylsilyl,C=CC(O)CC(=O)C[Si](C)(C)C,C=CC([O-])CC(=O)C[Si](C)(C)C,362.8
H,C=CC(O)CC(C)=O,C=CC([O-])CC(C)=O,363.0

Proton affinity:

substituent,molecule,product,proton affinity (kcal/mol)
nitro,CC(=O)c1cc([N+](=O)[O-])on1,CC(=O)c1cc([N+](=O)[O-])o[nH+]1,185.9
cyano,CC(=O)c1cc(C#N)on1,CC(=O)c1cc(C#N)o[nH+]1,187.7
trifluoromethyl,CC(=O)c1cc(C(F)(F)F)on1,CC(=O)c1cc(C(F)(F)F)o[nH+]1,191.0
methylsulfonyl,CC(=O)c1cc(S(C)(=O)=O)on1,CC(=O)c1cc(S(C)(=O)=O)o[nH+]1,193.6
formyl,CC(=O)c1cc(C=O)on1,CC(=O)c1cc(C=O)o[nH+]1,194.3
fluoro,CC(=O)c1cc(F)on1,CC(=O)c1cc(F)o[nH+]1,195.0
carboxy,CC(=O)c1cc(C(=O)O)on1,CC(=O)c1cc(C(=O)O)o[nH+]1,196.2
chloro,CC(=O)c1cc(Cl)on1,CC(=O)c1cc(Cl)o[nH+]1,197.5
carbamoyl,CC(=O)c1cc(C(N)=O)on1,CC(=O)c1cc(C(N)=O)o[nH+]1,197.6
acetyl,CC(=O)c1cc(C(C)=O)on1,CC(=O)c1cc(C(C)=O)o[nH+]1,197.9
bromo,CC(=O)c1cc(Br)on1,CC(=O)c1cc(Br)o[nH+]1,198.5
methoxycarbonyl,COC(=O)c1cc(C(C)=O)no1,COC(=O)c1cc(C(C)=O)[nH+]o1,199.3
H,CC(=O)c1ccon1,CC(=O)c1cco[nH+]1,199.7
ethynyl,C#Cc1cc(C(C)=O)no1,C#Cc1cc(C(C)=O)[nH+]o1,200.9
mercapto,CC(=O)c1cc(S)on1,CC(=O)c1cc(S)o[nH+]1,203.1
hydroxy,CC(=O)c1cc(O)on1,CC(=O)c1cc(O)o[nH+]1,203.5
hydroxymethyl,CC(=O)c1cc(CO)on1,CC(=O)c1cc(CO)o[nH+]1,205.2
vinyl,C=Cc1cc(C(C)=O)no1,C=Cc1cc(C(C)=O)[nH+]o1,205.2
methyl,CC(=O)c1cc(C)on1,CC(=O)c1cc(C)o[nH+]1,205.5
acetoxy,CC(=O)Oc1cc(C(C)=O)no1,CC(=O)Oc1cc(C(C)=O)[nH+]o1,206.2
ethyl,CCc1cc(C(C)=O)no1,CCc1cc(C(C)=O)[nH+]o1,207.1
aminomethyl,CC(=O)c1cc(CN)on1,CC(=O)c1cc(CN)o[nH+]1,207.5
methylthio,CSc1cc(C(C)=O)no1,CSc1cc(C(C)=O)[nH+]o1,207.5
methoxy,COc1cc(C(C)=O)no1,COc1cc(C(C)=O)[nH+]o1,207.9
isopropyl,CC(=O)c1cc(C(C)C)on1,CC(=O)c1cc(C(C)C)o[nH+]1,208.0
tert-butyl,CC(=O)c1cc(C(C)(C)C)on1,CC(=O)c1cc(C(C)(C)C)o[nH+]1,208.4
benzyl,CC(=O)c1cc(Cc2ccccc2)on1,CC(=O)c1cc(Cc2ccccc2)o[nH+]1,208.6
phenyl,CC(=O)c1cc(-c2ccccc2)on1,CC(=O)c1cc(-c2ccccc2)o[nH+]1,208.8
acetamido,CC(=O)Nc1cc(C(C)=O)no1,CC(=O)Nc1cc(C(C)=O)[nH+]o1,209.4
cyclopropyl,CC(=O)c1cc(C2CC2)on1,CC(=O)c1cc(C2CC2)o[nH+]1,209.5
amino,CC(=O)c1cc(N)on1,CC(=O)c1cc(N)o[nH+]1,211.8
dimethylamino,CC(=O)c1cc(N(C)C)on1,CC(=O)c1cc(N(C)C)o[nH+]1,217.9